**Conformers, computed (isolated molecules, atoms numbered as in the SMILES, hydrogens last, ±0.4 kJ/mol)**

CN(C)[C@]12CCCC[C@@H]1[C@H](CCc1ccc3ccccc3c1)ON2

conformer	shape	ΔE (kJ/mol)
1	C1-N2-C4-C5 -60°; C9-C10-C11-C12 -175°; C10-C11-C12-C13 -59°; C11-C12-C13-C14 -75°; N2 on C4 axial; N24 on C4 equatorial; C10 on C9 equatorial	0.0
2	C1-N2-C4-C5 -58°; C9-C10-C11-C12 -177°; C10-C11-C12-C13 -64°; C11-C12-C13-C14 -79°; N2 on C4 axial; N24 on C4 equatorial; C10 on C9 equatorial	7.6
3	C1-N2-C4-C5 36°; C9-C10-C11-C12 -176°; C10-C11-C12-C13 -62°; C11-C12-C13-C14 -74°; N2 on C4 axial; N24 on C4 equatorial; C10 on C9 equatorial	8.6
4	C1-N2-C4-C5 35°; C9-C10-C11-C12 77°; C10-C11-C12-C13 56°; C11-C12-C13-C14 60°; N2 on C4 axial; N24 on C4 equatorial; C10 on C9 equatorial	15.6
5	C1-N2-C4-C5 -66°; C9-C10-C11-C12 -176°; C10-C11-C12-C13 176°; C11-C12-C13-C14 -74°	18.6

CN(C)[C@]12CCCC[C@@H]1[C@@H](CCc1ccc3ccccc3c1)ON2

conformer	shape	ΔE (kJ/mol)
1	C1-N2-C4-C5 172°; C9-C10-C11-C12 75°; C10-C11-C12-C13 -66°; C11-C12-C13-C14 -59°; N2 on C4 axial; N24 on C4 equatorial; C10 on C9 equatorial	0.0
2	C1-N2-C4-C5 173°; C9-C10-C11-C12 175°; C10-C11-C12-C13 59°; C11-C12-C13-C14 -91°; N2 on C4 axial; N24 on C4 equatorial; C10 on C9 equatorial	0.9
3	C1-N2-C4-C5 174°; C9-C10-C11-C12 -180°; C10-C11-C12-C13 -179°; C11-C12-C13-C14 -177°; N2 on C4 axial; N24 on C4 equatorial; C10 on C9 equatorial	8.0
4	C1-N2-C4-C5 173°; C9-C10-C11-C12 59°; C10-C11-C12-C13 172°; C11-C12-C13-C14 -81°; N2 on C4 axial; N24 on C4 equatorial; C10 on C9 equatorial	8.6
5	C1-N2-C4-C5 -61°; C9-C10-C11-C12 66°; C10-C11-C12-C13 172°; C11-C12-C13-C14 -155°; N2 on C4 axial; N24 on C4 equatorial; C10 on C9 equatorial	13.5

CN(C)[C@]12CCCC[C@H]1CNCC2

conformer	shape	ΔE (kJ/mol)
1	C1-N2-C4-C5 -65°; N2 on C4 axial; C13 on C4 equatorial; C10 on C9 axial; N2 on C4 equatorial; C5 on C4 axial; C8 on C9 equatorial	0.0
2	C1-N2-C4-C5 -61°	19.9
3	C1-N2-C4-C5 163°; N2 on C4 axial; C13 on C4 equatorial; C10 on C9 axial; N2 on C4 equatorial; C5 on C4 axial; C8 on C9 equatorial	20.4
4	C1-N2-C4-C5 -69°	25.3
5	C1-N2-C4-C5 -72°	25.7

CN(C)[C@]12CCCC[C@@H]1CNCC2

conformer	shape	ΔE (kJ/mol)
1	C1-N2-C4-C5 89°; N2 on C4 axial; C13 on C4 equatorial; C10 on C9 equatorial; N2 on C4 axial; C5 on C4 equatorial; C8 on C9 equatorial	0.0
2	C1-N2-C4-C5 -57°	8.8
3	C1-N2-C4-C5 63°	14.4

CN(C)[C@]12CCCCC[C@@H]1[C@@H](B(O)O)NCO2

conformer	shape	ΔE (kJ/mol)
1	C1-N2-C4-C5 -56°; C10-C11-B12-O13 -53°; C11-B12-O13-H36 0°; C11-B12-O14-H37 2°; hydrogen bond O14-H···N15 2.04 Å	0.0
2	C1-N2-C4-C5 -52°; C10-C11-B12-O13 9°; C11-B12-O13-H36 174°; C11-B12-O14-H37 -174°; N2 on C4 axial; C5 on C4 equatorial; C9 on C10 equatorial; B12 on C11 equatorial	10.1
3	C1-N2-C4-C5 -57°; C10-C11-B12-O13 -140°; C11-B12-O13-H36 -175°; C11-B12-O14-H37 175°	16.2
4	C1-N2-C4-C5 -51°; C10-C11-B12-O13 148°; C11-B12-O13-H36 178°; C11-B12-O14-H37 -178°; hydrogen bond N15-H···O13 2.29 Å	23.7

CN(C)[C@]12CCCCC[C@H]1CCN2

conformer	shape	ΔE (kJ/mol)
1	C1-N2-C4-C5 71°	0.0
2	C1-N2-C4-C5 -180°	0.1
3	C1-N2-C4-C5 -56°	0.7
4	C1-N2-C4-C5 -167°	4.3